Acidities of CC(=O)Nc1ccc(C(C)=O)cc1C#N, calculated (gas phase, 298.15 K, ±0.6 kcal/mol)

{"ion_formed": "CC(=O)[N-]c1ccc(C(C)=O)cc1C#N", "atom": "N", "deprotonation_enthalpy_kcal_per_mol": 332.4}
{"ion_formed": "[CH2-]C(=O)Nc1ccc(C(C)=O)cc1C#N", "atom": "C", "deprotonation_enthalpy_kcal_per_mol": 352.0}
{"ion_formed": "[CH2-]C(=O)c1ccc(NC(C)=O)c(C#N)c1", "atom": "C", "deprotonation_enthalpy_kcal_per_mol": 353.5}